**Reaction enthalpies from bond strengths, calculated (gas phase, 298.15 K, bond dissociation enthalpies in kJ/mol, ±2 kJ/mol)**

C=Cc1cc(C(C)C)[nH]n1 + CCl (chloromethane) -> C (methane) + C=Cc1cc(C(C)CCl)[nH]n1; broken H-C in C=Cc1cc(C(C)C)[nH]n1 424.6, C-Cl in CCl (chloromethane) 349.7; formed H-C in C (methane) 438.0, C-Cl in C=Cc1cc(C(C)CCl)[nH]n1 357.2; ΔH 774.3 - 795.2 = -20.9 kJ/mol

C=Cc1cc(C=C)[nH]n1 + C (methane) -> C=CC (propene) + C=Cc1cc[nH]n1; broken C-C in C=Cc1cc(C=C)[nH]n1 517.2, C-H in C (methane) 438.0; formed C-C in C=CC (propene) 423.0, C-H in C=Cc1cc[nH]n1 499.5; ΔH 955.2 - 922.5 = 32.7 kJ/mol

C=Cc1cc(C=O)n[nH]1 + F (hydrogen fluoride) -> O=CF + C=Cc1ccn[nH]1; broken C-C in C=Cc1cc(C=O)n[nH]1 436.1, F-H in F (hydrogen fluoride) 570.3; formed C-F in O=CF 504.0, C-H in C=Cc1ccn[nH]1 491.5; ΔH 1006.4 - 995.5 = 10.9 kJ/mol